# Acidities, calculated (isolated molecules, 298.15 K, machine-learned potential, ±0.02 eV)

## CS(=O)(=O)c1cccc(S)n1

ion formed                  atom  deprotonation enthalpy (eV)
CS(=O)(=O)c1cccc([S-])n1    S     14.162
[CH2-]S(=O)(=O)c1cccc(S)n1  C     15.629

## COC(=O)CNS(=O)(=O)CC(N)=O

ion formed                     atom  deprotonation enthalpy (eV)
COC(=O)C[N-]S(=O)(=O)CC(N)=O   N     14.484
COC(=O)CNS(=O)(=O)CC([NH-])=O  N     14.738
COC(=O)CNS(=O)(=O)[CH-]C(N)=O  C     14.844
COC(=O)[CH-]NS(=O)(=O)CC(N)=O  C     14.960